# Bonds broken and formed, calculated (gas phase, 298.15 K, bond dissociation enthalpies in kcal/mol, from a machine-learned potential, ±0.5 kcal/mol)

CC(C)(C)c1nnns1 + hydrogen bromide, Br → Brc1nnns1 + isobutane, CC(C)C: ΔH 16.9 kcal/mol
  broken: C-C in CC(C)(C)c1nnns1 106.4, Br-H in hydrogen bromide, Br 87.2
  formed: C-Br in Brc1nnns1 79.9, C-H in isobutane, CC(C)C 96.8